**Conformers of O=C(N[C@H]1C[C@H](B(O)O)CN1)[C@H]1CCN[C@H]2NC[C@H]2C1 (calculated, gas phase, atoms numbered as in the SMILES, hydrogens last, ±0.1 kcal/mol)**

conformer: shape | relative energy (kcal/mol)
1: O1-C2-N3-C4 0°; C2-N3-C4-C5 69°; C5-C6-B7-O8 -139°; C6-B7-O8-H26 -178°; C6-B7-O9-H27 -3° | 0.00
2: O1-C2-N3-C4 4°; C2-N3-C4-C5 -60°; C5-C6-B7-O8 -54°; C6-B7-O8-H26 -179°; C6-B7-O9-H27 -2° | 2.13
3: O1-C2-N3-C4 -4°; C2-N3-C4-C5 77°; C5-C6-B7-O8 109°; C6-B7-O8-H26 -177°; C6-B7-O9-H27 178° | 3.61
4: O1-C2-N3-C4 4°; C2-N3-C4-C5 -58°; C5-C6-B7-O8 -65°; C6-B7-O8-H26 -1°; C6-B7-O9-H27 0° | 5.45
5: O1-C2-N3-C4 3°; C2-N3-C4-C5 -60°; C5-C6-B7-O8 -35°; C6-B7-O8-H26 -177°; C6-B7-O9-H27 177° | 6.35